Computed geometry (gas phase, Å, at the energy minimum):

C1CCC[C@]23CCCC[C@H]2OCC[C@@H]3CC1, C15H26O:

Rotational constants (GHz): 0.846, 0.452, 0.400

42
C1CCC[C@]23CCCC[C@H]2OCC[C@@H]3CC1 C15H26O
H -0.611 0.894 -1.526
H -0.588 -2.445 -3.094
C 0.330 -0.535 -0.286
C 0.502 -1.110 1.145
H -2.542 -0.018 -0.751
C 0.120 1.991 0.103
H 1.195 0.817 -2.706
H -3.488 0.191 1.439
H 2.815 0.149 -2.654
H -0.450 2.862 -0.234
H -0.337 -1.781 1.343
H 1.856 -2.151 -2.808
H -0.834 -0.718 -2.941
H 0.109 2.012 1.187
H 1.189 0.710 2.127
C -0.553 0.725 -0.445
H -1.506 1.785 2.351
H -0.290 0.548 4.121
C -2.404 0.073 1.369
C -0.577 0.016 3.210
C -1.766 0.753 2.589
C -2.023 0.604 -0.016
H -0.940 -0.964 3.538
H -1.267 -1.906 -0.773
O 2.297 0.935 -0.195
C 1.727 -0.193 -0.854
C -0.195 -1.545 -2.620
H 0.333 -2.604 -0.848
H 1.567 2.419 -1.441
H -2.457 1.603 -0.122
H -2.523 0.818 3.374
H 1.293 -1.169 -4.150
H 2.083 2.895 0.173
C 0.688 -0.219 2.383
H 1.383 -0.740 3.046
C 1.237 -1.286 -3.068
H 1.372 -1.768 1.074
C 1.552 2.127 -0.386
C -0.245 -1.710 -1.106
H 2.397 -1.018 -0.593
C 1.778 -0.043 -2.374
H -2.228 -1.002 1.423

C1CCC[C@]23CCCC[C@@H]2OCC[C@H]3CC1, C15H26O:

Rotational constants (GHz): 0.755, 0.468, 0.387

42
C1CCC[C@]23CCCC[C@@H]2OCC[C@H]3CC1 C15H26O
C 0.618 -0.698 1.743
C -1.559 -1.316 2.330
H -1.039 -1.310 -3.671
C -1.861 0.039 1.697
H -2.865 0.281 -2.700
C 0.439 -0.761 -2.212
H -1.661 -0.711 -0.249
C -1.244 0.135 0.301
C -1.796 0.483 -2.802
H 2.180 -1.530 2.924
H -1.556 -1.540 -2.034
H -1.376 2.280 0.182
H 1.770 -1.310 -0.658
H 3.996 -0.130 1.822
C 2.648 0.902 0.481
C 2.940 0.138 1.772
C 1.155 1.187 0.290
H -1.923 2.516 -2.187
H 3.025 0.338 -0.374
H -2.246 -2.070 1.944
C -1.023 -0.845 -2.684
H 1.013 -1.486 -2.790
C -1.734 1.413 -0.381
H 0.440 0.091 2.487
C -1.402 1.614 -1.857
H 2.344 -1.883 1.215
H -1.506 0.858 2.326
O -0.247 -1.782 2.019
C 2.064 -1.106 1.926
H 0.869 0.212 -2.464
C 0.704 -1.102 -0.739
H -1.678 -1.270 3.417
H 3.195 1.847 0.487
C 0.306 -0.094 0.354
H 0.823 1.868 1.082
H -2.825 1.424 -0.283
H -0.343 1.829 -1.988
H 0.200 -2.045 -0.508
H 1.014 1.717 -0.649
H -2.945 0.155 1.627
H 2.746 0.802 2.620
H -1.660 0.861 -3.818

CN(CNN)[C@H]1C[C@@H](CN)C[C@@H]1OC(F)(F)F, C9H19F3N4O:

Rotational constants (GHz): 0.524, 0.313, 0.216

36
CN(CNN)[C@H]1C[C@@H](CN)C[C@@H]1OC(F)(F)F C9H19F3N4O
C -0.712 -0.806 -3.126
H 0.795 0.573 -1.310
C -0.126 -1.298 0.589
F 0.170 -2.824 2.964
H 1.135 1.197 3.344
H -1.185 -1.722 -3.484
O -1.150 -1.821 1.476
N 0.612 0.970 1.335
F -1.914 -3.343 2.796
C -0.329 0.227 0.504
N 2.680 2.515 0.119
N -1.336 0.318 -3.820
H -1.992 -0.651 -1.432
H -0.599 0.904 3.093
H -0.527 2.732 0.953
H 0.833 2.889 2.071
F -0.511 -3.952 1.275
C -0.253 0.526 -0.995
H 0.364 -0.899 -3.325
H 0.701 -2.056 -1.245
C -0.288 -1.836 -0.837
C 0.412 0.648 2.745
H -0.747 1.462 -1.257
H -0.801 1.164 -3.674
H -1.364 0.419 0.835
H 2.705 1.605 0.571
H 3.196 3.165 0.696
C -0.854 -2.959 2.106
N 1.327 2.965 0.079
H -1.344 0.157 -4.818
H 0.566 -0.413 2.921
H -0.866 -2.757 -0.855
H 0.849 -1.530 1.015
C -0.917 -0.693 -1.629
H 0.962 2.702 -0.822
C 0.509 2.423 1.141